# Electron affinities of radicals (computed, gas phase, 298.15 K, machine-learned potential, ±1.8 kJ/mol)

radical: anion; electron affinity (kJ/mol)
CC=N[CH]C=O: CC=N[CH-]C=O; 180